Electron affinities of radicals, calculated (gas phase, 298.15 K, from a machine-learned potential, ±0.5 kcal/mol)

{"radical": "c1nncc2c1CC[N]2", "anion": "c1nncc2c1CC[N-]2", "electron_affinity_kcal_per_mol": 51.4}
{"radical": "CSC(=O)[CH]Cl", "anion": "CSC(=O)[CH-]Cl", "electron_affinity_kcal_per_mol": 52.4}
{"radical": "O=C([CH]c1ccc([N+](=O)[O-])cc1)SCO", "anion": "O=C([CH-]c1ccc([N+](=O)[O-])cc1)SCO", "electron_affinity_kcal_per_mol": 73.8}